Torsional energies, computed (gas phase, the rest relaxed at each angle, atoms numbered as in the SMILES, hydrogens last, ±0.004 eV):

O/C=C/CF:

{"c2_c3_c4_f5_angle_degrees": -120, "torsional_energy_ev": 0.002}
{"c2_c3_c4_f5_angle_degrees": -60, "torsional_energy_ev": 0.111}
{"c2_c3_c4_f5_angle_degrees": 0, "torsional_energy_ev": 0.076}
{"c2_c3_c4_f5_angle_degrees": 60, "torsional_energy_ev": 0.111}
{"c2_c3_c4_f5_angle_degrees": 120, "torsional_energy_ev": 0.002}
{"c2_c3_c4_f5_angle_degrees": 180, "torsional_energy_ev": 0.174}

ClC(Cl)[C@@H]1CO1:

{"cl1_c2_c4_c5_angle_degrees": -120, "torsional_energy_ev": 0.085}
{"cl1_c2_c4_c5_angle_degrees": -60, "torsional_energy_ev": 0.081}
{"cl1_c2_c4_c5_angle_degrees": 0, "torsional_energy_ev": 0.078}
{"cl1_c2_c4_c5_angle_degrees": 60, "torsional_energy_ev": 0.130}
{"cl1_c2_c4_c5_angle_degrees": 120, "torsional_energy_ev": 0.139}
{"cl1_c2_c4_c5_angle_degrees": 180, "torsional_energy_ev": 0.145}

O=C1CCC[C@@H]1CCl:

{"c5_c6_c7_cl8_angle_degrees": -120, "torsional_energy_ev": 0.333}
{"c5_c6_c7_cl8_angle_degrees": -60, "torsional_energy_ev": 0.000}
{"c5_c6_c7_cl8_angle_degrees": 0, "torsional_energy_ev": 0.170}
{"c5_c6_c7_cl8_angle_degrees": 60, "torsional_energy_ev": 0.003}
{"c5_c6_c7_cl8_angle_degrees": 120, "torsional_energy_ev": 0.145}
{"c5_c6_c7_cl8_angle_degrees": 180, "torsional_energy_ev": 0.163}

COc1ccc(N2C=CNC=C2)cc1:

{"c1_o2_c3_c4_angle_degrees": -120, "torsional_energy_ev": 0.087}
{"c1_o2_c3_c4_angle_degrees": -60, "torsional_energy_ev": 0.086}
{"c1_o2_c3_c4_angle_degrees": 0, "torsional_energy_ev": 0.014}
{"c1_o2_c3_c4_angle_degrees": 60, "torsional_energy_ev": 0.086}
{"c1_o2_c3_c4_angle_degrees": 120, "torsional_energy_ev": 0.087}
{"c1_o2_c3_c4_angle_degrees": 180, "torsional_energy_ev": 0.000}

[O-][N+]#Cc1ccc(C(F)(F)F)cc1:

{"c6_c7_c8_f9_angle_degrees": -120, "torsional_energy_ev": 0.001}
{"c6_c7_c8_f9_angle_degrees": -60, "torsional_energy_ev": 0.000}
{"c6_c7_c8_f9_angle_degrees": 0, "torsional_energy_ev": 0.001}
{"c6_c7_c8_f9_angle_degrees": 60, "torsional_energy_ev": 0.000}
{"c6_c7_c8_f9_angle_degrees": 120, "torsional_energy_ev": 0.001}
{"c6_c7_c8_f9_angle_degrees": 180, "torsional_energy_ev": 0.001}